Calculated conformers (gas phase, atoms numbered as in the SMILES, hydrogens last, from a machine-learned potential, ±0.004 eV)

C#CC/C=C\C(=C)c1ccncc1

| conformer | shape | energy above the lowest (eV) |
| --- | --- | --- |
| 1 | C2-C3-C4-C5 104°; C4-C5-C6-C7 -47°; C5-C6-C8-C9 -31° | 0.000 |
| 2 | C2-C3-C4-C5 -117°; C4-C5-C6-C7 -152°; C5-C6-C8-C9 -141° | 0.016 |
| 3 | C2-C3-C4-C5 -136°; C4-C5-C6-C7 -49°; C5-C6-C8-C9 -32° | 0.018 |
| 4 | C2-C3-C4-C5 -139°; C4-C5-C6-C7 150°; C5-C6-C8-C9 -43° | 0.035 |

Cc1ccc(C[C@H](O)CN)cc1

| conformer | shape | energy above the lowest (eV) |
| --- | --- | --- |
| 1 | C4-C5-C6-C7 -105°; C5-C6-C7-O8 -176°; C6-C7-O8-H21 -161°; C6-C7-C9-N10 173°; C7-C9-N10-H24 79°; hydrogen bond O8-H···N10 2.16 Å | 0.000 |
| 2 | C4-C5-C6-C7 -76°; C5-C6-C7-O8 70°; C6-C7-O8-H21 -99°; C6-C7-C9-N10 85°; C7-C9-N10-H24 -82°; hydrogen bond O8-H···N10 2.02 Å | 0.004 |
| 3 | C4-C5-C6-C7 106°; C5-C6-C7-O8 70°; C6-C7-O8-H21 -161°; C6-C7-C9-N10 175°; C7-C9-N10-H24 -162°; hydrogen bond O8-H···N10 2.15 Å | 0.012 |
| 4 | C4-C5-C6-C7 -107°; C5-C6-C7-O8 -176°; C6-C7-O8-H21 -85°; C6-C7-C9-N10 68°; C7-C9-N10-H24 -84°; hydrogen bond O8-H···N10 2.20 Å | 0.021 |
| 5 | C4-C5-C6-C7 -100°; C5-C6-C7-O8 -67°; C6-C7-O8-H21 -161°; C6-C7-C9-N10 174°; C7-C9-N10-H24 -162°; hydrogen bond O8-H···N10 2.16 Å | 0.027 |

COCSCC(F)F

| conformer | shape | energy above the lowest (eV) |
| --- | --- | --- |
| 1 | C1-O2-C3-S4 -71°; O2-C3-S4-C5 -63°; C3-S4-C5-C6 -86°; S4-C5-C6-F7 68° | 0.000 |
| 2 | C1-O2-C3-S4 -70°; O2-C3-S4-C5 -68°; C3-S4-C5-C6 82°; S4-C5-C6-F7 65° | 0.008 |
| 3 | C1-O2-C3-S4 71°; O2-C3-S4-C5 62°; C3-S4-C5-C6 87°; S4-C5-C6-F7 -174° | 0.044 |
| 4 | C1-O2-C3-S4 -70°; O2-C3-S4-C5 -65°; C3-S4-C5-C6 -170°; S4-C5-C6-F7 177° | 0.088 |
| 5 | C1-O2-C3-S4 -72°; O2-C3-S4-C5 -82°; C3-S4-C5-C6 54°; S4-C5-C6-F7 160° | 0.092 |